**Bonds broken and formed (calculated, isolated molecules, 298.15 K, bond dissociation enthalpies in kcal/mol, from a machine-learned potential, ±0.5 kcal/mol)**

CC(=O)Nc1csc(C#N)n1 + chlorine, ClCl -> hydrogen chloride, Cl + CC(=O)Nc1nc(C#N)sc1Cl: ΔH -18.6 kcal/mol
  broken: H-C in CC(=O)Nc1csc(C#N)n1 119.5, Cl-Cl in chlorine, ClCl 57.8
  formed: H-Cl in hydrogen chloride, Cl 103.0, C-Cl in CC(=O)Nc1nc(C#N)sc1Cl 92.9

C#CC1CCCC1C=O + ammonia, N -> C#CC1CCCC1N + formaldehyde, C=O: ΔH 14.7 kcal/mol
  broken: C-C in C#CC1CCCC1C=O 81.5, N-H in ammonia, N 107.2
  formed: C-N in C#CC1CCCC1N 85.9, C-H in formaldehyde, C=O 88.1